Bond lengths and angles (calculated, isolated molecules, atoms numbered as in the SMILES, hydrogens last):

**C=C(/C=C/CF)CCO**

{"bond": "C1=C2", "length_angstrom": 1.343}
{"bond": "C2-C3", "length_angstrom": 1.463}
{"bond": "C3=C4", "length_angstrom": 1.339}
{"bond": "C4-C5", "length_angstrom": 1.487}
{"bond": "C5-F6", "length_angstrom": 1.393}
{"bond": "C2-C7", "length_angstrom": 1.503}
{"bond": "C7-C8", "length_angstrom": 1.528}
{"bond": "C8-O9", "length_angstrom": 1.415}
{"bond": "C1-H10", "length_angstrom": 1.082}
{"bond": "C1-H11", "length_angstrom": 1.081}
{"bond": "C3-H12", "length_angstrom": 1.086}
{"bond": "C4-H13", "length_angstrom": 1.083}
{"bond": "C5-H14", "length_angstrom": 1.089}
{"bond": "C5-H15", "length_angstrom": 1.090}
{"bond": "C7-H16", "length_angstrom": 1.091}
{"bond": "C7-H17", "length_angstrom": 1.089}
{"bond": "C8-H18", "length_angstrom": 1.094}
{"bond": "C8-H19", "length_angstrom": 1.088}
{"bond": "O9-H20", "length_angstrom": 0.961}

{"angle": "C1-C2-C3", "value_degrees": 119.2}
{"angle": "C1-C2-C7", "value_degrees": 121.0}
{"angle": "C3-C2-C7", "value_degrees": 119.7}
{"angle": "C2-C3-C4", "value_degrees": 126.0}
{"angle": "C3-C4-C5", "value_degrees": 122.5}
{"angle": "C4-C5-F6", "value_degrees": 109.9}
{"angle": "C2-C7-C8", "value_degrees": 111.5}
{"angle": "C7-C8-O9", "value_degrees": 111.9}

**C=C(/C=C\CF)CCO**

{"bond": "C1=C2", "length_angstrom": 1.342}
{"bond": "C2-C3", "length_angstrom": 1.471}
{"bond": "C3=C4", "length_angstrom": 1.341}
{"bond": "C4-C5", "length_angstrom": 1.491}
{"bond": "C5-F6", "length_angstrom": 1.399}
{"bond": "C2-C7", "length_angstrom": 1.506}
{"bond": "C7-C8", "length_angstrom": 1.527}
{"bond": "C8-O9", "length_angstrom": 1.413}
{"bond": "C1-H10", "length_angstrom": 1.081}
{"bond": "C1-H11", "length_angstrom": 1.082}
{"bond": "C3-H12", "length_angstrom": 1.085}
{"bond": "C4-H13", "length_angstrom": 1.082}
{"bond": "C5-H14", "length_angstrom": 1.088}
{"bond": "C5-H15", "length_angstrom": 1.088}
{"bond": "C7-H16", "length_angstrom": 1.090}
{"bond": "C7-H17", "length_angstrom": 1.092}
{"bond": "C8-H18", "length_angstrom": 1.095}
{"bond": "C8-H19", "length_angstrom": 1.088}
{"bond": "O9-H20", "length_angstrom": 0.962}

{"angle": "C1-C2-C3", "value_degrees": 122.4}
{"angle": "C1-C2-C7", "value_degrees": 121.3}
{"angle": "C3-C2-C7", "value_degrees": 116.1}
{"angle": "C2-C3-C4", "value_degrees": 126.9}
{"angle": "C3-C4-C5", "value_degrees": 124.7}
{"angle": "C4-C5-F6", "value_degrees": 110.6}
{"angle": "C2-C7-C8", "value_degrees": 111.2}
{"angle": "C7-C8-O9", "value_degrees": 112.1}

**C=C(/C=C/CF)CN**

{"bond": "C1=C2", "length_angstrom": 1.340}
{"bond": "C2-C3", "length_angstrom": 1.463}
{"bond": "C3=C4", "length_angstrom": 1.339}
{"bond": "C4-C5", "length_angstrom": 1.487}
{"bond": "C5-F6", "length_angstrom": 1.393}
{"bond": "C2-C7", "length_angstrom": 1.512}
{"bond": "C7-N8", "length_angstrom": 1.451}
{"bond": "C1-H9", "length_angstrom": 1.081}
{"bond": "C1-H10", "length_angstrom": 1.080}
{"bond": "C3-H11", "length_angstrom": 1.086}
{"bond": "C4-H12", "length_angstrom": 1.083}
{"bond": "C5-H13", "length_angstrom": 1.090}
{"bond": "C5-H14", "length_angstrom": 1.089}
{"bond": "C7-H15", "length_angstrom": 1.092}
{"bond": "C7-H16", "length_angstrom": 1.092}
{"bond": "N8-H17", "length_angstrom": 1.011}
{"bond": "N8-H18", "length_angstrom": 1.011}

{"angle": "C1-C2-C3", "value_degrees": 119.4}
{"angle": "C1-C2-C7", "value_degrees": 122.9}
{"angle": "C3-C2-C7", "value_degrees": 117.7}
{"angle": "C2-C3-C4", "value_degrees": 125.6}
{"angle": "C3-C4-C5", "value_degrees": 122.5}
{"angle": "C4-C5-F6", "value_degrees": 110.0}
{"angle": "C2-C7-N8", "value_degrees": 117.8}

**C=C(/C=C\CF)CN**

{"bond": "C1=C2", "length_angstrom": 1.339}
{"bond": "C2-C3", "length_angstrom": 1.470}
{"bond": "C3=C4", "length_angstrom": 1.339}
{"bond": "C4-C5", "length_angstrom": 1.489}
{"bond": "C5-F6", "length_angstrom": 1.392}
{"bond": "C2-C7", "length_angstrom": 1.509}
{"bond": "C7-N8", "length_angstrom": 1.462}
{"bond": "C1-H9", "length_angstrom": 1.081}
{"bond": "C1-H10", "length_angstrom": 1.082}
{"bond": "C3-H11", "length_angstrom": 1.086}
{"bond": "C4-H12", "length_angstrom": 1.083}
{"bond": "C5-H13", "length_angstrom": 1.088}
{"bond": "C5-H14", "length_angstrom": 1.091}
{"bond": "C7-H15", "length_angstrom": 1.092}
{"bond": "C7-H16", "length_angstrom": 1.089}
{"bond": "N8-H17", "length_angstrom": 1.012}
{"bond": "N8-H18", "length_angstrom": 1.012}

{"angle": "C1-C2-C3", "value_degrees": 122.9}
{"angle": "C1-C2-C7", "value_degrees": 121.5}
{"angle": "C3-C2-C7", "value_degrees": 115.6}
{"angle": "C2-C3-C4", "value_degrees": 126.7}
{"angle": "C3-C4-C5", "value_degrees": 126.1}
{"angle": "C4-C5-F6", "value_degrees": 108.7}
{"angle": "C2-C7-N8", "value_degrees": 114.9}

**C=C(/C=C/CF)CO**

{"bond": "C1=C2", "length_angstrom": 1.341}
{"bond": "C2-C3", "length_angstrom": 1.462}
{"bond": "C3=C4", "length_angstrom": 1.337}
{"bond": "C4-C5", "length_angstrom": 1.489}
{"bond": "C5-F6", "length_angstrom": 1.383}
{"bond": "C2-C7", "length_angstrom": 1.504}
{"bond": "C7-O8", "length_angstrom": 1.423}
{"bond": "C1-H9", "length_angstrom": 1.081}
{"bond": "C1-H10", "length_angstrom": 1.081}
{"bond": "C3-H11", "length_angstrom": 1.083}
{"bond": "C4-H12", "length_angstrom": 1.083}
{"bond": "C5-H13", "length_angstrom": 1.091}
{"bond": "C5-H14", "length_angstrom": 1.092}
{"bond": "C7-H15", "length_angstrom": 1.092}
{"bond": "C7-H16", "length_angstrom": 1.090}
{"bond": "O8-H17", "length_angstrom": 0.959}

{"angle": "C1-C2-C3", "value_degrees": 120.5}
{"angle": "C1-C2-C7", "value_degrees": 119.9}
{"angle": "C3-C2-C7", "value_degrees": 119.5}
{"angle": "C2-C3-C4", "value_degrees": 124.7}
{"angle": "C3-C4-C5", "value_degrees": 123.9}
{"angle": "C4-C5-F6", "value_degrees": 111.6}
{"angle": "C2-C7-O8", "value_degrees": 113.1}